**Enthalpies of homolysis, calculated (isolated molecules, 298.15 K, ±0.02 eV)**

CS(=O)(=O)C=CC(=O)O:

bond	radicals formed	enthalpy of homolysis (eV)
C-S	methyl radical, [CH3] + O=C(O)C=C[S](=O)=O	3.152
C-S	C[S](=O)=O + [CH]=CC(=O)O	3.429
C-C	[CH]=CS(C)(=O)=O + O=[C]O	4.418
C-O	CS(=O)(=O)C=C[C]=O + hydroxyl radical, [OH]	4.500
C-H	[CH2]S(=O)(=O)C=CC(=O)O + hydrogen atom, [H]	4.525
C-H	CS(=O)(=O)C=[C]C(=O)O + hydrogen atom, [H]	4.815
O-H	CS(=O)(=O)C=CC([O])=O + hydrogen atom, [H]	4.819
C-H	CS(=O)(=O)[C]=CC(=O)O + hydrogen atom, [H]	4.902

O=C(O)CCS:

bond	radicals formed	enthalpy of homolysis (eV)
C-S	[CH2]CC(=O)O + sulfanyl radical, [SH]	3.266
C-C	[CH2]C(=O)O + [CH2]S	3.495
S-H	O=C(O)CC[S] + hydrogen atom, [H]	3.817
C-C	O=[C]O + [CH2]CS	4.020
C-H	O=C(O)[CH]CS + hydrogen atom, [H]	4.109
C-H	O=C(O)C[CH]S + hydrogen atom, [H]	4.138
C-O	O=[C]CCS + hydroxyl radical, [OH]	4.775
O-H	[O]C(=O)CCS + hydrogen atom, [H]	4.798